Calculated conformers of CSCNC(=O)C[S@@](C)=O (gas phase, atoms numbered as in the SMILES, hydrogens last, machine-learned potential, ±0.4 kJ/mol)

conformer  shape                                                                                                                      ΔE (kJ/mol)
1          C1-S2-C3-N4 -68°; S2-C3-N4-C5 -83°; C3-N4-C5-O6 -12°; N4-C5-C7-S8 -60°; C5-C7-S8-C9 -51°; hydrogen bond N4-H···O10 2.01 Å  0.00
2          C1-S2-C3-N4 65°; S2-C3-N4-C5 -137°; C3-N4-C5-O6 -6°; N4-C5-C7-S8 -69°; C5-C7-S8-C9 -54°; hydrogen bond N4-H···O10 2.26 Å   9.15
3          C1-S2-C3-N4 -63°; S2-C3-N4-C5 105°; C3-N4-C5-O6 6°; N4-C5-C7-S8 52°; C5-C7-S8-C9 -179°; hydrogen bond N4-H···O10 2.04 Å    12.09
4          C1-S2-C3-N4 67°; S2-C3-N4-C5 85°; C3-N4-C5-O6 13°; N4-C5-C7-S8 59°; C5-C7-S8-C9 -177°; hydrogen bond N4-H···O10 2.04 Å     12.77